# Computed reaction enthalpies from bond strengths (gas phase, 298.15 K, bond dissociation enthalpies in kJ/mol, ±1.9 kJ/mol)

C=C=CCC(F)(F)F + hydrogen bromide, Br → FC(F)(F)CBr + allene, C=C=C
Broken: C-C in C=C=CCC(F)(F)F 343.7, Br-H in hydrogen bromide, Br 364.7
Formed: C-Br in FC(F)(F)CBr 288.2, C-H in allene, C=C=C 379.1
ΔH = 708.4 - 667.3 = 41.1 kJ/mol

O=C(CCl)CCl + hydrogen bromide, Br → ClCBr + O=CCCl
Broken: C-C in O=C(CCl)CCl 331.7, Br-H in hydrogen bromide, Br 364.7
Formed: C-Br in ClCBr 270.5, C-H in O=CCCl 373.4
ΔH = 696.4 - 643.9 = 52.5 kJ/mol